Geometry (computed, gas phase, Å, at the energy minimum)

30
C9H19NO
H -0.3379 -1.3005 1.9183
H 1.8244 -1.6813 1.7231
H -3.6688 0.6825 0.0683
H -2.8410 -0.5764 -0.8526
H 3.3166 -0.9281 1.1725
O -0.4446 0.6139 -0.8323
H 0.1730 0.9726 1.0958
H 3.3749 0.7069 -0.6317
C -2.7052 0.2011 -0.0951
H -2.1368 0.3569 1.9686
C 1.5815 -0.2711 0.0747
H -1.6059 2.0409 0.0740
H -2.2874 1.0298 -2.5642
C 2.2569 -0.7505 1.3584
C -1.7264 1.2196 -0.6443
H 2.6797 -1.5935 -1.2258
H -0.7863 -1.7990 0.2862
C 1.6397 -1.3739 -0.9804
H 1.8877 1.3224 -1.3669
C 0.1326 0.1354 0.3789
C 2.3300 0.9571 -0.4427
C -0.7536 -0.9511 0.9733
H 2.1774 -0.0014 2.1488
C -2.1633 -0.4111 1.1899
H 1.1288 -1.0644 -1.8905
H 2.3043 1.7643 0.2921
H -2.8257 -1.1998 1.5467
N -2.1915 1.7681 -1.8786
H -1.5159 2.4277 -2.2407
H 1.1828 -2.2972 -0.6239
SMILES: CC(C)(C)[C@@H]1CCC[C@H](N)O1

29
C9H18O2
H 0.4697 -0.3948 2.3811
H 2.5607 0.8304 -1.1805
H -2.0346 -2.9572 0.1612
H 0.0341 2.1066 -0.8118
H 1.3917 -2.1679 0.7836
H 0.3731 -0.2798 -1.3576
C 2.4155 0.9969 -0.1112
H 3.3861 0.9002 0.3763
O -0.7330 -0.9846 0.2283
C 2.0502 -1.4154 0.3553
C 1.4392 -0.0195 0.4786
H -1.5612 -1.4792 -1.5695
H 3.0067 -1.4540 0.8777
C 0.1300 0.0095 -0.3217
C -0.6022 1.3447 -0.3623
H -1.6538 1.0182 -2.2084
H 2.0735 2.0210 0.0331
C -2.7361 0.0560 -0.6183
O -2.6263 -2.2113 0.0348
C -1.8895 -1.1918 -0.5573
H -3.0777 0.2674 0.3963
H -3.6103 -0.1300 -1.2418
H 2.1309 0.1981 2.5076
C 1.1963 0.2938 1.9535
H 2.2272 -1.6695 -0.6917
H 0.8323 1.3114 2.0943
H -2.4647 2.1374 -1.1298
C -1.8969 1.2079 -1.1587
H -0.8307 1.6556 0.6589
SMILES: CC(C)(C)[C@@H]1CCC[C@H](O)O1